Computed bond dissociation enthalpies of OC1CCC(c2cccs2)C1 (isolated molecules, 298.15 K, ±2 kJ/mol)

bond: radicals formed | bond dissociation enthalpy (kJ/mol)
- C-H: OC1CCC(c2cc[c]s2)C1 + hydrogen atom, [H] | 490.6
- C-H: OC1CCC(c2[c]ccs2)C1 + hydrogen atom, [H] | 481.9
- C-H: OC1CCC(c2c[c]cs2)C1 + hydrogen atom, [H] | 481.9
- C-C: OC1C[CH]CC1 + [c]1cccs1 | 439.8
- O-H: [O]C1CCC(c2cccs2)C1 + hydrogen atom, [H] | 437.2
- C-H: OC1[CH]CC(c2cccs2)C1 + hydrogen atom, [H] | 409.6
- C-H: OC1[CH]C(c2cccs2)CC1 + hydrogen atom, [H] | 407.7
- C-H: OC1C[CH]C(c2cccs2)C1 + hydrogen atom, [H] | 404.5
- C-H: O[C]1CCC(c2cccs2)C1 + hydrogen atom, [H] | 392.8
- C-O: hydroxyl radical, [OH] + [CH]1CCC(c2cccs2)C1 | 389.0
- C-H: OC1CC[C](c2cccs2)C1 + hydrogen atom, [H] | 338.9